Bond dissociation enthalpy by substituent (calculated, gas phase, 298.15 K, ±2 kJ/mol):

substituent	molecule	product	bond dissociation enthalpy (kJ/mol)
methyl	CCC(=O)N(C)CS(C)(=O)=O	[CH2]N(CS(C)(=O)=O)C(=O)CC + [H]	393.9
tert-butyl	CN(CS(C)(=O)=O)C(=O)CC(C)(C)C	[CH2]N(CS(C)(=O)=O)C(=O)CC(C)(C)C + [H]	394.1
ethyl	CCCC(=O)N(C)CS(C)(=O)=O	[CH2]N(CS(C)(=O)=O)C(=O)CCC + [H]	394.6
isopropyl	CC(C)CC(=O)N(C)CS(C)(=O)=O	[CH2]N(CS(C)(=O)=O)C(=O)CC(C)C + [H]	394.7
cyclopropyl	CN(CS(C)(=O)=O)C(=O)CC1CC1	[CH2]N(CS(C)(=O)=O)C(=O)CC1CC1 + [H]	395.0
phenyl	CN(CS(C)(=O)=O)C(=O)Cc1ccccc1	[CH2]N(CS(C)(=O)=O)C(=O)Cc1ccccc1 + [H]	395.4
hydroxymethyl	CN(CS(C)(=O)=O)C(=O)CCO	[CH2]N(CS(C)(=O)=O)C(=O)CCO + [H]	395.6
benzyl	CN(CS(C)(=O)=O)C(=O)CCc1ccccc1	[CH2]N(CS(C)(=O)=O)C(=O)CCc1ccccc1 + [H]	395.7
amino	CN(CS(C)(=O)=O)C(=O)CN	[CH2]N(CS(C)(=O)=O)C(=O)CN + [H]	395.7
bromo	CN(CS(C)(=O)=O)C(=O)CBr	[CH2]N(CS(C)(=O)=O)C(=O)CBr + [H]	396.0
vinyl	C=CCC(=O)N(C)CS(C)(=O)=O	[CH2]N(CS(C)(=O)=O)C(=O)CC=C + [H]	396.4
formyl	CN(CS(C)(=O)=O)C(=O)CC=O	[CH2]N(CS(C)(=O)=O)C(=O)CC=O + [H]	396.4
acetyl	CC(=O)CC(=O)N(C)CS(C)(=O)=O	[CH2]N(CS(C)(=O)=O)C(=O)CC(C)=O + [H]	396.6
ethynyl	C#CCC(=O)N(C)CS(C)(=O)=O	C#CCC(=O)N([CH2])CS(C)(=O)=O + [H]	396.6
methoxycarbonyl	COC(=O)CC(=O)N(C)CS(C)(=O)=O	[CH2]N(CS(C)(=O)=O)C(=O)CC(=O)OC + [H]	396.9
mercapto	CN(CS(C)(=O)=O)C(=O)CS	[CH2]N(CS(C)(=O)=O)C(=O)CS + [H]	397.0
acetoxy	CC(=O)OCC(=O)N(C)CS(C)(=O)=O	[CH2]N(CS(C)(=O)=O)C(=O)COC(C)=O + [H]	397.2
methylthio	CSCC(=O)N(C)CS(C)(=O)=O	[CH2]N(CS(C)(=O)=O)C(=O)CSC + [H]	397.6
carbamoyl	CN(CS(C)(=O)=O)C(=O)CC(N)=O	[CH2]N(CS(C)(=O)=O)C(=O)CC(N)=O + [H]	397.6
carboxy	CN(CS(C)(=O)=O)C(=O)CC(=O)O	[CH2]N(CS(C)(=O)=O)C(=O)CC(=O)O + [H]	397.7
hydroxy	CN(CS(C)(=O)=O)C(=O)CO	[CH2]N(CS(C)(=O)=O)C(=O)CO + [H]	397.9
trifluoromethyl	CN(CS(C)(=O)=O)C(=O)CC(F)(F)F	[CH2]N(CS(C)(=O)=O)C(=O)CC(F)(F)F + [H]	398.1
methoxy	COCC(=O)N(C)CS(C)(=O)=O	[CH2]N(CS(C)(=O)=O)C(=O)COC + [H]	398.2
acetamido	CC(=O)NCC(=O)N(C)CS(C)(=O)=O	[CH2]N(CS(C)(=O)=O)C(=O)CNC(C)=O + [H]	398.2
dimethylamino	CN(C)CC(=O)N(C)CS(C)(=O)=O	[CH2]N(CS(C)(=O)=O)C(=O)CN(C)C + [H]	398.3
nitro	CN(CS(C)(=O)=O)C(=O)C[N+](=O)[O-]	[CH2]N(CS(C)(=O)=O)C(=O)C[N+](=O)[O-] + [H]	398.5
chloro	CN(CS(C)(=O)=O)C(=O)CCl	[CH2]N(CS(C)(=O)=O)C(=O)CCl + [H]	399.4
fluoro	CN(CS(C)(=O)=O)C(=O)CF	[CH2]N(CS(C)(=O)=O)C(=O)CF + [H]	400.7
cyano	CN(CS(C)(=O)=O)C(=O)CC#N	[CH2]N(CS(C)(=O)=O)C(=O)CC#N + [H]	401.1
aminomethyl	CN(CS(C)(=O)=O)C(=O)CCN	[CH2]N(CS(C)(=O)=O)C(=O)CCN + [H]	406.9
methylsulfonyl	CN(CS(C)(=O)=O)C(=O)CS(C)(=O)=O	[CH2]N(CS(C)(=O)=O)C(=O)CS(C)(=O)=O + [H]	407.1